Enthalpies of homolysis, computed (gas phase, 298.15 K, some bonds left out, ±1.9 kJ/mol):

C=CC1NCCN1

| bond | radicals formed | enthalpy of homolysis (kJ/mol) |
| --- | --- | --- |
| C-H | C=C[C]1NCCN1 + [H] | 305.2 |
| N-H | C=CC1[N]CCN1 + [H] | 386.8 |
| C-H | C=CC1N[CH]CN1 + [H] | 389.9 |
| C-C | [CH]=C + [CH]1NCCN1 | 393.9 |
| C-H | C=[C]C1NCCN1 + [H] | 459.6 |
| C-H | [CH]=CC1NCCN1 + [H] | 469.7 |

CS(=O)(=O)c1ncco1

| bond | radicals formed | enthalpy of homolysis (kJ/mol) |
| --- | --- | --- |
| C-S | [CH3] + O=[S](=O)c1ncco1 | 319.2 |
| C-S | C[S](=O)=O + [c]1ncco1 | 338.6 |
| C-H | [CH2]S(=O)(=O)c1ncco1 + [H] | 440.1 |
| C-H | CS(=O)(=O)c1n[c]co1 + [H] | 501.8 |
| C-H | CS(=O)(=O)c1nc[c]o1 + [H] | 511.3 |

c1ccc2c(c1)CCS2

| bond | radicals formed | enthalpy of homolysis (kJ/mol) |
| --- | --- | --- |
| C-H | [CH]1CSc2ccccc21 + [H] | 355.4 |
| C-H | [CH]1Cc2ccccc2S1 + [H] | 380.3 |
| C-H | [c]1cccc2c1CCS2 + [H] | 470.3 |
| C-H | [c]1ccc2c(c1)SCC2 + [H] | 471.8 |
| C-H | [c]1ccc2c(c1)CCS2 + [H] | 473.3 |
| C-H | [c]1cccc2c1SCC2 + [H] | 474.3 |

C#CCC=CCCl

| bond | radicals formed | enthalpy of homolysis (kJ/mol) |
| --- | --- | --- |
| C-Cl | C#CCC=C[CH2] + [Cl] | 292.3 |
| C-H | C#C[CH]C=CCCl + [H] | 329.4 |
| C-H | C#CCC=C[CH]Cl + [H] | 351.4 |
| C-C | C#C[CH2] + [CH]=CCCl | 378.1 |
| C-C | [CH]=CCC#C + [CH2]Cl | 419.6 |
| C-H | C#CCC=[C]CCl + [H] | 458.1 |
| C-C | [C]#C + [CH2]C=CCCl | 459.2 |
| C-H | C#CC[C]=CCCl + [H] | 460.7 |
| C-H | [C]#CCC=CCCl + [H] | 558.6 |

N#Cc1ccc(F)o1

| bond | radicals formed | enthalpy of homolysis (kJ/mol) |
| --- | --- | --- |
| C-H | N#Cc1[c]cc(F)o1 + [H] | 506.8 |
| C-H | N#Cc1c[c]c(F)o1 + [H] | 513.4 |
| C-F | N#Cc1cc[c]o1 + [F] | 546.1 |
| C-C | [C]#N + Fc1cc[c]o1 | 581.9 |

NC=[O+][O-]

| bond | radicals formed | enthalpy of homolysis (kJ/mol) |
| --- | --- | --- |
| N-H | [NH]C=[O+][O-] + [H] | 328.6 |
| C-H | N[C]=[O+][O-] + [H] | 435.9 |